## Computed geometry (gas phase, Å, at the energy minimum)

16
C6H8ClN
Cl -1.80 -2.71 -1.91
H 0.11 0.22 2.18
C -0.56 -1.71 -1.29
C 0.34 -0.22 0.11
H 2.30 -0.19 -0.83
H 1.19 -2.01 -2.54
C 0.38 0.74 1.25
H 1.40 1.08 1.36
N -0.80 -0.92 -0.20
C -0.55 1.94 1.06
H -0.49 2.62 1.92
H -0.27 2.50 0.17
C 0.72 -1.52 -1.70
C 1.29 -0.57 -0.81
H -1.68 -0.88 0.29
H -1.59 1.63 0.95

Structure: CCc1ccc(Cl)[nH]1

24
C8H14N2
C -2.20 1.60 -1.28
H -3.35 -0.38 -2.53
C -2.73 -0.70 -1.69
H -1.57 -1.84 0.57
N -1.66 0.27 -1.51
H 3.20 0.48 0.00
C 2.58 0.44 0.91
C 3.29 -0.40 1.96
H 2.71 -0.43 2.89
C -0.74 -0.14 -0.52
H -2.79 1.90 -2.14
N 0.46 0.51 -0.41
H 3.41 -1.43 1.61
H 0.80 -1.76 1.89
H -3.37 -0.78 -0.80
H -1.39 2.32 -1.14
C 0.49 -1.11 1.09
C -0.76 -1.15 0.40
H 0.78 1.21 -1.05
H 4.27 0.00 2.18
H -2.85 1.63 -0.39
H 2.50 1.47 1.27
H -2.31 -1.67 -1.91
C 1.23 -0.07 0.58

Structure: CCc1ccc(N(C)C)[nH]1

22
C8H11NO2
C 1.35 -1.15 0.46
N -0.32 0.23 -0.07
C 0.06 -0.79 0.75
C 1.76 -0.30 -0.60
O -0.72 -1.35 1.73
H 2.69 2.10 -2.09
C -1.99 -0.97 1.94
H 2.13 0.91 -3.27
H -0.24 1.39 -2.61
H -2.07 -1.49 4.00
C 1.86 1.83 -2.74
H -3.64 -1.51 3.15
C -2.59 -1.75 3.07
O -2.56 -0.10 1.32
H -2.45 -2.81 2.90
H 0.31 2.56 -1.44
H -1.24 0.65 -0.04
H 1.91 -1.92 0.95
C 0.58 1.62 -1.93
H 2.72 -0.30 -1.09
H 1.72 2.61 -3.48
C 0.72 0.54 -0.91

Structure: CCc1ccc(OC(C)=O)[nH]1

24
C7H12N2O2S
H 2.65 0.78 2.68
H 0.97 0.96 -2.35
H 2.91 0.20 -0.61
H -0.76 -1.25 0.77
N -0.12 -0.66 0.26
H -3.66 0.29 -1.02
O 3.19 -1.78 1.74
C 1.94 0.05 3.08
H -1.50 1.78 -2.63
C -2.70 0.42 -0.54
C -0.37 -0.04 -0.93
H -2.73 0.60 -3.13
S 1.85 -1.32 1.96
C -1.72 0.71 -2.73
H -2.69 -0.20 0.36
O 0.83 -2.20 2.46
H 0.95 0.49 3.19
C 1.85 0.01 -0.53
C 0.84 0.41 -1.44
N -1.65 0.00 -1.46
C 1.24 -0.65 0.50
H 2.29 -0.35 4.03
H -2.58 1.47 -0.24
H -1.02 0.26 -3.43

Structure: CN(C)c1ccc(S(C)(=O)=O)[nH]1